Calculated enthalpies of homolysis (gas phase, 298.15 K, from a machine-learned potential, ±0.4 kcal/mol):

**CSc1ncc(C)cn1**

bond: radicals formed; enthalpy of homolysis (kcal/mol)
C-S: [CH3] (methyl radical) + Cc1cnc([S])nc1; 77.0
C-S: C[S] + Cc1cn[c]nc1; 86.4
C-C: CSc1nc[c]cn1 + [CH3] (methyl radical); 105.8
C-H: [CH2]Sc1ncc(C)cn1 + [H] (hydrogen atom); 94.8
C-H: CSc1n[c]c(C)cn1 + [H] (hydrogen atom); 105.8
C-H: [CH2]c1cnc(SC)nc1 + [H] (hydrogen atom); 89.6

**O=C(F)C1CC1**

C-F: O=[C]C1CC1 + [F] (fluorine atom); 121.5
C-C: O=[C]F + [CH]1CC1; 107.7
C-H: O=C(F)[C]1CC1 + [H] (hydrogen atom); 111.3
C-H: O=C(F)C1[CH]C1 + [H] (hydrogen atom); 109.9